## Computed proton affinities (isolated molecules, 298.15 K, ±3 kJ/mol)

### CSc1cccc(NC(=O)CC(=O)O)c1

{"ion_formed": "CSc1cccc(NC(=[OH+])CC(=O)O)c1", "atom": "O", "proton_affinity_kj_per_mol": 897.1}
{"ion_formed": "C[SH+]c1cccc(NC(=O)CC(=O)O)c1", "atom": "S", "proton_affinity_kj_per_mol": 847.8}

### CSc1cccc(NC(=O)CC(C)=O)c1

{"ion_formed": "CSc1cccc(NC(=[OH+])CC(C)=O)c1", "atom": "O", "proton_affinity_kj_per_mol": 908.4}
{"ion_formed": "C[SH+]c1cccc(NC(=O)CC(C)=O)c1", "atom": "S", "proton_affinity_kj_per_mol": 868.1}

### CSc1cccc(NC(=O)CC(N)=O)c1

{"ion_formed": "CSc1cccc(NC(=[OH+])CC(N)=O)c1", "atom": "O", "proton_affinity_kj_per_mol": 918.7}
{"ion_formed": "C[SH+]c1cccc(NC(=O)CC(N)=O)c1", "atom": "S", "proton_affinity_kj_per_mol": 871.7}

### CSc1cccc(NC(=O)CCO)c1

{"ion_formed": "CSc1cccc(NC(=[OH+])CCO)c1", "atom": "O", "proton_affinity_kj_per_mol": 918.8}
{"ion_formed": "C[SH+]c1cccc(NC(=O)CCO)c1", "atom": "S", "proton_affinity_kj_per_mol": 867.6}

### CSc1cccc(NC(=O)CCl)c1

{"ion_formed": "CSc1cccc(NC(=[OH+])CCl)c1", "atom": "O", "proton_affinity_kj_per_mol": 862.5}
{"ion_formed": "C[SH+]c1cccc(NC(=O)CCl)c1", "atom": "S", "proton_affinity_kj_per_mol": 850.2}

### CSc1cccc(NC(=O)CN(C)C)c1

{"ion_formed": "CSc1cccc(NC(=O)C[NH+](C)C)c1", "atom": "N", "proton_affinity_kj_per_mol": 957.4}
{"ion_formed": "CSc1cccc(NC(=[OH+])CN(C)C)c1", "atom": "O", "proton_affinity_kj_per_mol": 923.6}
{"ion_formed": "C[SH+]c1cccc(NC(=O)CN(C)C)c1", "atom": "S", "proton_affinity_kj_per_mol": 867.0}

### CSc1cccc(NC(=O)CN)c1

{"ion_formed": "CSc1cccc(NC(=O)C[NH3+])c1", "atom": "N", "proton_affinity_kj_per_mol": 915.6}
{"ion_formed": "CSc1cccc(NC(=[OH+])CN)c1", "atom": "O", "proton_affinity_kj_per_mol": 915.6}
{"ion_formed": "C[SH+]c1cccc(NC(=O)CN)c1", "atom": "S", "proton_affinity_kj_per_mol": 867.9}

### CSc1cccc(NC(=O)CS(C)(=O)=O)c1

{"ion_formed": "CSc1cccc(NC(=[OH+])CS(C)(=O)=O)c1", "atom": "O", "proton_affinity_kj_per_mol": 875.3}
{"ion_formed": "C[SH+]c1cccc(NC(=O)CS(C)(=O)=O)c1", "atom": "S", "proton_affinity_kj_per_mol": 854.6}